## Calculated conformers of COC(=O)[C@]12C[C@]1(NC(=O)N1CCC[C@@H]1CCO)CCCCS2 (gas phase, atoms numbered as in the SMILES, hydrogens last, machine-learned potential, ±0.1 kcal/mol)

| conformer | shape | relative energy (kcal/mol) |
| --- | --- | --- |
| 1 | C1-O2-C3-O4 0°; O2-C3-C5-C6 -151°; C6-C7-N8-C9 -77°; C7-N8-C9-O10 -14°; N8-C9-N11-C12 21° | 0.00 |
| 2 | C1-O2-C3-O4 1°; O2-C3-C5-C6 -152°; C6-C7-N8-C9 -76°; C7-N8-C9-O10 -13°; N8-C9-N11-C12 20° | 0.88 |
| 3 | C1-O2-C3-O4 -3°; O2-C3-C5-C6 24°; C6-C7-N8-C9 -72°; C7-N8-C9-O10 -12°; N8-C9-N11-C12 21° | 1.72 |
| 4 | C1-O2-C3-O4 1°; O2-C3-C5-C6 -154°; C6-C7-N8-C9 -78°; C7-N8-C9-O10 -11°; N8-C9-N11-C12 -172° | 2.13 |
| 5 | C1-O2-C3-O4 2°; O2-C3-C5-C6 -64°; C6-C7-N8-C9 -70°; C7-N8-C9-O10 -13°; N8-C9-N11-C12 21° | 4.22 |